# Conformers, calculated (gas phase, atoms numbered as in the SMILES, hydrogens last, from a machine-learned potential, ±0.4 kJ/mol)

## CO[C@@](O)(c1nnc[nH]1)[C@@H](O)CCO

{"conformer": "1", "shape": "C1-O2-C3-O4 -58°; O2-C3-O4-H18 110°; O2-C3-C5-N6 -108°; O2-C3-C10-O11 -60°; C3-C10-O11-H22 69°; hydrogen bond O4-H···N6 2.02 Å; hydrogen bond N9-H···O11 2.16 Å; hydrogen bond O14-H···O4 1.89 Å", "relative_energy_kj_per_mol": 0.0}
{"conformer": "2", "shape": "C1-O2-C3-O4 -171°; O2-C3-O4-H18 -56°; O2-C3-C5-N6 99°; O2-C3-C10-O11 -74°; C3-C10-O11-H22 -51°; hydrogen bond O4-H···O14 1.73 Å; hydrogen bond O11-H···N6 1.91 Å", "relative_energy_kj_per_mol": 2.1}
{"conformer": "3", "shape": "C1-O2-C3-O4 -63°; O2-C3-O4-H18 -144°; O2-C3-C5-N6 71°; O2-C3-C10-O11 170°; C3-C10-O11-H22 90°; hydrogen bond O4-H···O11 2.09 Å; hydrogen bond O11-H···O14 1.87 Å; hydrogen bond O14-H···N6 2.02 Å", "relative_energy_kj_per_mol": 3.4}
{"conformer": "4", "shape": "C1-O2-C3-O4 -168°; O2-C3-O4-H18 -58°; O2-C3-C5-N6 93°; O2-C3-C10-O11 -55°; C3-C10-O11-H22 -62°; hydrogen bond O4-H···O14 2.01 Å; hydrogen bond O11-H···N6 2.12 Å; hydrogen bond O14-H···O2 1.91 Å", "relative_energy_kj_per_mol": 6.9}
{"conformer": "5", "shape": "C1-O2-C3-O4 -64°; O2-C3-O4-H18 -74°; O2-C3-C5-N6 55°; O2-C3-C10-O11 63°; C3-C10-O11-H22 -62°; hydrogen bond O4-H···O11 2.23 Å", "relative_energy_kj_per_mol": 9.0}

## CO[C@@](O)(c1nnc[nH]1)[C@H](O)CCO

{"conformer": "1", "shape": "C1-O2-C3-O4 -61°; O2-C3-O4-H18 -84°; O2-C3-C5-N6 47°; O2-C3-C10-O11 77°; C3-C10-O11-H22 -82°; hydrogen bond O4-H···O11 1.99 Å; hydrogen bond O11-H···O14 1.89 Å; hydrogen bond O14-H···O2 1.93 Å", "relative_energy_kj_per_mol": 0.0}
{"conformer": "2", "shape": "C1-O2-C3-O4 -59°; O2-C3-O4-H18 112°; O2-C3-C5-N6 -112°; O2-C3-C10-O11 -54°; C3-C10-O11-H22 59°; hydrogen bond O4-H···N6 2.10 Å; hydrogen bond N9-H···O11 2.29 Å", "relative_energy_kj_per_mol": 3.4}
{"conformer": "3", "shape": "C1-O2-C3-O4 -62°; O2-C3-O4-H18 -79°; O2-C3-C5-N6 45°; O2-C3-C10-O11 68°; C3-C10-O11-H22 -68°; hydrogen bond O4-H···O11 2.11 Å", "relative_energy_kj_per_mol": 5.4}
{"conformer": "4", "shape": "C1-O2-C3-O4 -63°; O2-C3-O4-H18 -79°; O2-C3-C5-N6 52°; O2-C3-C10-O11 72°; C3-C10-O11-H22 -73°; hydrogen bond O4-H···O11 2.06 Å", "relative_energy_kj_per_mol": 10.6}
{"conformer": "5", "shape": "C1-O2-C3-O4 -70°; O2-C3-O4-H18 -52°; O2-C3-C5-N6 67°; O2-C3-C10-O11 -59°; C3-C10-O11-H22 -45°; hydrogen bond O11-H···N6 2.01 Å; hydrogen bond O14-H···O11 1.99 Å", "relative_energy_kj_per_mol": 13.0}

## CO[C@@](O)(c1nnn[nH]1)c1cncnc1F

{"conformer": "1", "shape": "C1-O2-C3-O4 -56°; O2-C3-O4-H20 117°; O2-C3-C5-N6 -124°; O2-C3-C10-C11 126°; hydrogen bond O4-H···N6 2.05 Å", "relative_energy_kj_per_mol": 0.0}
{"conformer": "2", "shape": "C1-O2-C3-O4 58°; O2-C3-O4-H20 100°; O2-C3-C5-N6 -125°; O2-C3-C10-C11 130°; hydrogen bond O4-H···N6 2.12 Å", "relative_energy_kj_per_mol": 0.0}
{"conformer": "3", "shape": "C1-O2-C3-O4 -55°; O2-C3-O4-H20 113°; O2-C3-C5-N6 -115°; O2-C3-C10-C11 7°; hydrogen bond O4-H···N6 2.12 Å", "relative_energy_kj_per_mol": 7.1}
{"conformer": "4", "shape": "C1-O2-C3-O4 177°; O2-C3-O4-H20 -50°; O2-C3-C5-N6 74°; O2-C3-C10-C11 -114°", "relative_energy_kj_per_mol": 10.7}
{"conformer": "5", "shape": "C1-O2-C3-O4 -61°; O2-C3-O4-H20 -75°; O2-C3-C5-N6 50°; O2-C3-C10-C11 -46°", "relative_energy_kj_per_mol": 12.7}

## CO[C@@H](O)[C@H](C)c1ncnn1C(N)=O

{"conformer": "1", "shape": "C1-O2-C3-O4 64°; O2-C3-O4-H19 69°; O2-C3-C5-C6 117°; C3-C5-C7-N8 109°; N10-N11-C12-N13 -1°; hydrogen bond O4-H···O14 1.90 Å", "relative_energy_kj_per_mol": 0.0}
{"conformer": "2", "shape": "C1-O2-C3-O4 64°; O2-C3-O4-H19 -180°; O2-C3-C5-C6 -63°; C3-C5-C7-N8 27°; N10-N11-C12-N13 -2°; hydrogen bond O4-H···N8 2.04 Å", "relative_energy_kj_per_mol": 0.6}
{"conformer": "3", "shape": "C1-O2-C3-O4 69°; O2-C3-O4-H19 59°; O2-C3-C5-C6 175°; C3-C5-C7-N8 71°; N10-N11-C12-N13 -6°", "relative_energy_kj_per_mol": 3.9}
{"conformer": "4", "shape": "C1-O2-C3-O4 64°; O2-C3-O4-H19 61°; O2-C3-C5-C6 47°; C3-C5-C7-N8 14°; N10-N11-C12-N13 6°; hydrogen bond O4-H···N8 2.06 Å", "relative_energy_kj_per_mol": 4.4}
{"conformer": "5", "shape": "C1-O2-C3-O4 64°; O2-C3-O4-H19 150°; O2-C3-C5-C6 62°; C3-C5-C7-N8 97°; N10-N11-C12-N13 4°; hydrogen bond O4-H···O14 1.86 Å", "relative_energy_kj_per_mol": 5.4}

## CO[C@@H](O)[C@@H]([C@@H]1CC[C@H]1C#Cc1ncsn1)C(C)(C)C

{"conformer": "1", "shape": "C1-O2-C3-O4 66°; O2-C3-O4-H25 62°; O2-C3-C5-C6 -57°; C3-C5-C6-C7 -61°; C3-C5-C17-C18 -84°", "relative_energy_kj_per_mol": 0.0}
{"conformer": "2", "shape": "C1-O2-C3-O4 67°; O2-C3-O4-H25 57°; O2-C3-C5-C6 -70°; C3-C5-C6-C7 31°; C3-C5-C17-C18 -84°", "relative_energy_kj_per_mol": 8.6}
{"conformer": "3", "shape": "C1-O2-C3-O4 69°; O2-C3-O4-H25 -83°; O2-C3-C5-C6 -45°; C3-C5-C6-C7 71°; C3-C5-C17-C18 -55°", "relative_energy_kj_per_mol": 10.9}
{"conformer": "4", "shape": "C1-O2-C3-O4 66°; O2-C3-O4-H25 -82°; O2-C3-C5-C6 156°; C3-C5-C6-C7 -57°; C3-C5-C17-C18 39°", "relative_energy_kj_per_mol": 10.9}
{"conformer": "5", "shape": "C1-O2-C3-O4 68°; O2-C3-O4-H25 58°; O2-C3-C5-C6 71°; C3-C5-C6-C7 64°; C3-C5-C17-C18 75°", "relative_energy_kj_per_mol": 12.6}

## CO[C@@H](O)[C@@H]([C@H]1CC[C@@H]1C#Cc1ncsn1)C(C)(C)C

{"conformer": "1", "shape": "C1-O2-C3-O4 64°; O2-C3-O4-H25 -99°; O2-C3-C5-C6 162°; C3-C5-C6-C7 -162°; C3-C5-C17-C18 157°; hydrogen bond O4-H···N13 2.12 Å", "relative_energy_kj_per_mol": 0.0}
{"conformer": "2", "shape": "C1-O2-C3-O4 65°; O2-C3-O4-H25 -96°; O2-C3-C5-C6 177°; C3-C5-C6-C7 -157°; C3-C5-C17-C18 -42°; hydrogen bond O4-H···N13 2.13 Å", "relative_energy_kj_per_mol": 3.1}
{"conformer": "3", "shape": "C1-O2-C3-O4 66°; O2-C3-O4-H25 55°; O2-C3-C5-C6 69°; C3-C5-C6-C7 -153°; C3-C5-C17-C18 -44°", "relative_energy_kj_per_mol": 6.2}
{"conformer": "4", "shape": "C1-O2-C3-O4 65°; O2-C3-O4-H25 -135°; O2-C3-C5-C6 179°; C3-C5-C6-C7 -154°; C3-C5-C17-C18 -43°", "relative_energy_kj_per_mol": 9.6}
{"conformer": "5", "shape": "C1-O2-C3-O4 71°; O2-C3-O4-H25 -81°; O2-C3-C5-C6 -43°; C3-C5-C6-C7 -42°; C3-C5-C17-C18 -55°", "relative_energy_kj_per_mol": 15.6}